# Conformers (computed, isolated molecules, atoms numbered as in the SMILES, hydrogens last, machine-learned potential, ±0.4 kJ/mol)

## CC(=O)N[C@@H](O)/C=C\Br

| conformer | shape | energy above the lowest (kJ/mol) |
| --- | --- | --- |
| 1 | C1-C2-N4-C5 178°; C2-N4-C5-O6 62°; N4-C5-O6-H15 -63°; N4-C5-C7-C8 75°; hydrogen bond O6-H···O3 2.15 Å | 0.0 |
| 2 | C1-C2-N4-C5 -180°; C2-N4-C5-O6 62°; N4-C5-O6-H15 -63°; N4-C5-C7-C8 75°; hydrogen bond O6-H···O3 2.17 Å | 0.9 |
| 3 | C1-C2-N4-C5 179°; C2-N4-C5-O6 -55°; N4-C5-O6-H15 58°; N4-C5-C7-C8 95°; hydrogen bond O6-H···O3 2.06 Å | 4.4 |
| 4 | C1-C2-N4-C5 1°; C2-N4-C5-O6 104°; N4-C5-O6-H15 -54°; N4-C5-C7-C8 81° | 19.7 |
| 5 | C1-C2-N4-C5 15°; C2-N4-C5-O6 78°; N4-C5-O6-H15 -180°; N4-C5-C7-C8 121° | 21.1 |

## CN(C)C/C(=N/O)[S@@](C)=O

| conformer | shape | energy above the lowest (kJ/mol) |
| --- | --- | --- |
| 1 | C1-N2-C4-C5 80°; N2-C4-C5-N6 -103°; C5-N6-O7-H19 176°; C4-C5-S8-C9 -98° | 0.0 |
| 2 | C1-N2-C4-C5 162°; N2-C4-C5-N6 121°; C5-N6-O7-H19 -18°; C4-C5-S8-C9 100°; hydrogen bond O7-H···O10 1.71 Å | 2.8 |
| 3 | C1-N2-C4-C5 -85°; N2-C4-C5-N6 97°; C5-N6-O7-H19 176°; C4-C5-S8-C9 -116° | 6.8 |
| 4 | C1-N2-C4-C5 -65°; N2-C4-C5-N6 82°; C5-N6-O7-H19 176°; C4-C5-S8-C9 -110° | 7.9 |
| 5 | C1-N2-C4-C5 72°; N2-C4-C5-N6 -111°; C5-N6-O7-H19 -19°; C4-C5-S8-C9 103°; hydrogen bond O7-H···O10 1.71 Å | 11.8 |